Computed conformers (gas phase, atoms numbered as in the SMILES, hydrogens last, machine-learned potential, ±0.4 kJ/mol):

CN(CO)C(=O)C[N+](=O)[O-]

conformer	shape	energy above the lowest (kJ/mol)
1	C1-N2-C3-O4 64°; N2-C3-O4-H16 71°; C1-N2-C5-O6 4°; N2-C5-C7-N8 95°; C5-C7-N8-O9 -46°; hydrogen bond O4-H···O9 2.09 Å	0.0
2	C1-N2-C3-O4 -87°; N2-C3-O4-H16 -71°; C1-N2-C5-O6 162°; N2-C5-C7-N8 72°; C5-C7-N8-O9 23°	2.3
3	C1-N2-C3-O4 -89°; N2-C3-O4-H16 -74°; C1-N2-C5-O6 163°; N2-C5-C7-N8 -176°; C5-C7-N8-O9 -91°	4.8
4	C1-N2-C3-O4 97°; N2-C3-O4-H16 72°; C1-N2-C5-O6 -166°; N2-C5-C7-N8 82°; C5-C7-N8-O9 101°; hydrogen bond O4-H···O6 2.27 Å	6.5
5	C1-N2-C3-O4 88°; N2-C3-O4-H16 -69°; C1-N2-C5-O6 8°; N2-C5-C7-N8 -180°; C5-C7-N8-O9 -88°	11.4

c1ccc(Cc2ccccn2)cc1

conformer	shape	energy above the lowest (kJ/mol)
1	C3-C4-C5-C6 -68°; C4-C5-C6-C7 -76°	0.0
2	C3-C4-C5-C6 73°; C4-C5-C6-C7 96°	0.0
3	C3-C4-C5-C6 76°; C4-C5-C6-C7 -100°	1.9

OB(O)c1cnc([C@@H](C/N=N/c2cc(Br)c[nH]2)c2nnno2)cn1

conformer	shape	energy above the lowest (kJ/mol)
1	H25-O1-B2-O3 0°; O1-B2-O3-H26 180°; O1-B2-C4-C5 0°; N6-C7-C8-C9 -76°; C7-C8-C9-N10 -67°; hydrogen bond O3-H···N24 2.29 Å	0.0
2	H25-O1-B2-O3 0°; O1-B2-O3-H26 -180°; O1-B2-C4-C5 0°; N6-C7-C8-C9 -25°; C7-C8-C9-N10 178°	2.9
3	H25-O1-B2-O3 -179°; O1-B2-O3-H26 180°; O1-B2-C4-C5 1°; N6-C7-C8-C9 119°; C7-C8-C9-N10 -56°; hydrogen bond O3-H···N24 2.24 Å	21.7

C=C[C@@H](S/C=C\P(C)C)c1ccccc1

conformer	shape	energy above the lowest (kJ/mol)
1	C1-C2-C3-S4 114°; C2-C3-S4-C5 -62°; C3-S4-C5-C6 -154°; C5-C6-P7-C8 -76°; C2-C3-C10-C11 -59°	0.0
2	C1-C2-C3-S4 0°; C2-C3-S4-C5 75°; C3-S4-C5-C6 -142°; C5-C6-P7-C8 -177°; C2-C3-C10-C11 -27°	0.5
3	C1-C2-C3-S4 116°; C2-C3-S4-C5 -61°; C3-S4-C5-C6 -172°; C5-C6-P7-C8 105°; C2-C3-C10-C11 120°	0.6
4	C1-C2-C3-S4 116°; C2-C3-S4-C5 -61°; C3-S4-C5-C6 176°; C5-C6-P7-C8 77°; C2-C3-C10-C11 118°	1.2
5	C1-C2-C3-S4 109°; C2-C3-S4-C5 173°; C3-S4-C5-C6 -164°; C5-C6-P7-C8 -177°; C2-C3-C10-C11 112°	2.5

CC(C)(C)c1cocn1

conformer	shape	energy above the lowest (kJ/mol)
1	C1-C2-C5-C6 0°	0.0
2	C1-C2-C5-C6 -180°	10.2

CCc1c[nH]c(S)n1

conformer	shape	energy above the lowest (kJ/mol)
1	C1-C2-C3-C4 117°; N5-C6-S7-H16 172°	0.0
2	C1-C2-C3-C4 120°; N5-C6-S7-H16 -109°	0.1